Computed deprotonation enthalpies of CC(N=[N+]=[N-])B(O)O (gas phase, 298.15 K, from a machine-learned potential, ±1.9 kJ/mol)

ion formed               atom  deprotonation enthalpy (kJ/mol)
CC(N=[N+]=[N-])B([O-])O  O     1480.6